Calculated conformers (gas phase, atoms numbered as in the SMILES, hydrogens last, machine-learned potential, ±0.1 kcal/mol)

C#Cc1cc(CN)ccc1CO:

conformer  shape                                                                            relative energy (kcal/mol)
1          C4-C5-C6-N7 -93°; C5-C6-N7-H17 -58°; C9-C10-C11-O12 -113°; C10-C11-O12-H23 -67°  0.00
2          C4-C5-C6-N7 87°; C5-C6-N7-H17 57°; C9-C10-C11-O12 -13°; C10-C11-O12-H23 -69°     0.75
3          C4-C5-C6-N7 89°; C5-C6-N7-H17 -57°; C9-C10-C11-O12 0°; C10-C11-O12-H23 179°      0.81
4          C4-C5-C6-N7 40°; C5-C6-N7-H17 65°; C9-C10-C11-O12 2°; C10-C11-O12-H23 -179°      0.82
5          C4-C5-C6-N7 138°; C5-C6-N7-H17 177°; C9-C10-C11-O12 -1°; C10-C11-O12-H23 179°    0.86

CC(=O)[C@@H]1[C@@H]2SC[C@@H]2O[C@H]1C#Cc1ccc(N)cc1[N+](=O)[O-]:

conformer  shape                                                          relative energy (kcal/mol)
1          C1-C2-C4-C5 161°; C15-C16-N17-H34 -159°; C18-C19-N20-O21 148°  0.00
2          C1-C2-C4-C5 -63°; C15-C16-N17-H34 -159°; C18-C19-N20-O21 149°  0.11
3          C1-C2-C4-C5 118°; C15-C16-N17-H34 -159°; C18-C19-N20-O21 -26°  0.32
4          C1-C2-C4-C5 -85°; C15-C16-N17-H34 -159°; C18-C19-N20-O21 147°  1.34
5          C1-C2-C4-C5 -84°; C15-C16-N17-H34 -159°; C18-C19-N20-O21 147°  1.36

CC(=O)[C@@H]1[C@@H]2SC[C@H]2O[C@@H]1C#Cc1ccc(N)cc1[N+](=O)[O-]:

conformer  shape                                                           relative energy (kcal/mol)
1          C1-C2-C4-C5 -103°; C15-C16-N17-H34 -25°; C18-C19-N20-O21 146°   0.00
2          C1-C2-C4-C5 -145°; C15-C16-N17-H34 -26°; C18-C19-N20-O21 27°    0.81
3          C1-C2-C4-C5 -103°; C15-C16-N17-H34 -26°; C18-C19-N20-O21 -150°  1.18
4          C1-C2-C4-C5 33°; C15-C16-N17-H34 159°; C18-C19-N20-O21 30°      1.19

CC(=O)N/C=C/C=C/C=C/[C@@H]1CO1:

conformer  shape                                                                                            relative energy (kcal/mol)
1          C1-C2-N4-C5 177°; C2-N4-C5-C6 -179°; C5-C6-C7-C8 -179°; C7-C8-C9-C10 180°; C9-C10-C11-C12 -152°  0.00
2          C1-C2-N4-C5 177°; C2-N4-C5-C6 -180°; C5-C6-C7-C8 -180°; C7-C8-C9-C10 -179°; C9-C10-C11-C12 69°   0.72
3          C1-C2-N4-C5 0°; C2-N4-C5-C6 -180°; C5-C6-C7-C8 -180°; C7-C8-C9-C10 -180°; C9-C10-C11-C12 -153°   1.38
4          C1-C2-N4-C5 0°; C2-N4-C5-C6 -179°; C5-C6-C7-C8 -179°; C7-C8-C9-C10 -180°; C9-C10-C11-C12 69°     1.93
5          C1-C2-N4-C5 0°; C2-N4-C5-C6 179°; C5-C6-C7-C8 179°; C7-C8-C9-C10 179°; C9-C10-C11-C12 -38°       3.67

CC(=O)N\C=C/C=C/C=C/[C@@H]1CO1:

conformer  shape                                                                                            relative energy (kcal/mol)
1          C1-C2-N4-C5 -178°; C2-N4-C5-C6 180°; C5-C6-C7-C8 180°; C7-C8-C9-C10 180°; C9-C10-C11-C12 -153°   0.00
2          C1-C2-N4-C5 -177°; C2-N4-C5-C6 -178°; C5-C6-C7-C8 -179°; C7-C8-C9-C10 -179°; C9-C10-C11-C12 71°  0.43
3          C1-C2-N4-C5 -1°; C2-N4-C5-C6 -179°; C5-C6-C7-C8 180°; C7-C8-C9-C10 180°; C9-C10-C11-C12 68°      1.75
4          C1-C2-N4-C5 178°; C2-N4-C5-C6 -178°; C5-C6-C7-C8 -36°; C7-C8-C9-C10 179°; C9-C10-C11-C12 69°     2.47
5          C1-C2-N4-C5 173°; C2-N4-C5-C6 -177°; C5-C6-C7-C8 -37°; C7-C8-C9-C10 178°; C9-C10-C11-C12 -36°    4.02

C=CCN(C)/C=C/CCO:

conformer  shape                                                                                       relative energy (kcal/mol)
1          C1-C2-C3-N4 121°; C2-C3-N4-C5 -64°; C3-N4-C6-C7 -149°; C6-C7-C8-C9 103°; C7-C8-C9-O10 -62°  0.00
2          C1-C2-C3-N4 109°; C2-C3-N4-C5 70°; C3-N4-C6-C7 143°; C6-C7-C8-C9 101°; C7-C8-C9-O10 -62°    0.11
3          C1-C2-C3-N4 -9°; C2-C3-N4-C5 -74°; C3-N4-C6-C7 -159°; C6-C7-C8-C9 104°; C7-C8-C9-O10 -61°   0.30
4          C1-C2-C3-N4 -7°; C2-C3-N4-C5 138°; C3-N4-C6-C7 11°; C6-C7-C8-C9 -108°; C7-C8-C9-O10 61°     1.16
5          C1-C2-C3-N4 -8°; C2-C3-N4-C5 -74°; C3-N4-C6-C7 -157°; C6-C7-C8-C9 101°; C7-C8-C9-O10 58°    1.95